Bond dissociation enthalpy by substituent, calculated (isolated molecules, 298.15 K, from a machine-learned potential, ±0.6 kcal/mol)

substituent: molecule, product, bond dissociation enthalpy (kcal/mol)
- H: C#CCC=N, C#CCC=[N] + [H], 91.3
- 4-methylphenyl: C#CCC(=N)c1ccc(C)cc1, C#CCC(=[N])c1ccc(C)cc1 + [H], 93.5
- 4-cyanophenyl: C#CCC(=N)c1ccc(C#N)cc1, C#CCC(=[N])c1ccc(C#N)cc1 + [H], 94.0
- mercapto: C#CCC(=N)S, C#CCC(=[N])S + [H], 94.2
- bromo: C#CCC(=N)Br, C#CCC(=[N])Br + [H], 94.3
- methoxy: C#CCC(=N)OC, C#CCC(=[N])OC + [H], 101.0
- hydroxy: C#CCC(=N)O, C#CCC(=[N])O + [H], 101.7

- acetyl: C#Cc1ccc2c(C(C)=O)c[nH]c2c1, C#Cc1[c]cc2c(C(C)=O)c[nH]c2c1 + [H], 114.2
- vinyl: C#Cc1ccc2c(C=C)c[nH]c2c1, C#Cc1[c]cc2c(C=C)c[nH]c2c1 + [H], 114.2
- H: C#Cc1ccc2cc[nH]c2c1, C#Cc1[c]cc2cc[nH]c2c1 + [H], 114.2
- dimethylamino: C#Cc1ccc2c(N(C)C)c[nH]c2c1, C#Cc1[c]cc2c(N(C)C)c[nH]c2c1 + [H], 114.3
- methylthio: C#Cc1ccc2c(SC)c[nH]c2c1, C#Cc1[c]cc2c(SC)c[nH]c2c1 + [H], 114.3
- carbamoyl: C#Cc1ccc2c(C(N)=O)c[nH]c2c1, C#Cc1[c]cc2c(C(N)=O)c[nH]c2c1 + [H], 114.3
- acetoxy: C#Cc1ccc2c(OC(C)=O)c[nH]c2c1, C#Cc1[c]cc2c(OC(C)=O)c[nH]c2c1 + [H], 114.4
- acetamido: C#Cc1ccc2c(NC(C)=O)c[nH]c2c1, C#Cc1[c]cc2c(NC(C)=O)c[nH]c2c1 + [H], 114.4
- methylsulfonyl: C#Cc1ccc2c(S(C)(=O)=O)c[nH]c2c1, C#Cc1[c]cc2c(S(C)(=O)=O)c[nH]c2c1 + [H], 114.5
- fluoro: C#Cc1ccc2c(F)c[nH]c2c1, C#Cc1[c]cc2c(F)c[nH]c2c1 + [H], 114.5
- nitro: C#Cc1ccc2c([N+](=O)[O-])c[nH]c2c1, C#Cc1[c]cc2c([N+](=O)[O-])c[nH]c2c1 + [H], 114.5
- cyano: C#Cc1ccc2c(C#N)c[nH]c2c1, C#Cc1[c]cc2c(C#N)c[nH]c2c1 + [H], 114.6

- methylthio: CSc1ccc2c(C(F)(F)F)c[nH]c2c1, CSc1c[c]c2c(C(F)(F)F)c[nH]c2c1 + [H], 113.9
- vinyl: C=Cc1ccc2c(C(F)(F)F)c[nH]c2c1, C=Cc1c[c]c2c(C(F)(F)F)c[nH]c2c1 + [H], 114.0
- hydroxymethyl: OCc1ccc2c(C(F)(F)F)c[nH]c2c1, OCc1c[c]c2c(C(F)(F)F)c[nH]c2c1 + [H], 114.0
- H: FC(F)(F)c1c[nH]c2ccccc12, FC(F)(F)c1c[nH]c2ccc[c]c12 + [H], 114.1
- hydroxy: Oc1ccc2c(C(F)(F)F)c[nH]c2c1, Oc1c[c]c2c(C(F)(F)F)c[nH]c2c1 + [H], 114.2
- bromo: FC(F)(F)c1c[nH]c2cc(Br)ccc12, FC(F)(F)c1c[nH]c2cc(Br)c[c]c12 + [H], 114.3
- acetyl: CC(=O)c1ccc2c(C(F)(F)F)c[nH]c2c1, CC(=O)c1c[c]c2c(C(F)(F)F)c[nH]c2c1 + [H], 114.3
- carbamoyl: NC(=O)c1ccc2c(C(F)(F)F)c[nH]c2c1, NC(=O)c1c[c]c2c(C(F)(F)F)c[nH]c2c1 + [H], 114.3
- chloro: FC(F)(F)c1c[nH]c2cc(Cl)ccc12, FC(F)(F)c1c[nH]c2cc(Cl)c[c]c12 + [H], 114.4
- fluoro: Fc1ccc2c(C(F)(F)F)c[nH]c2c1, Fc1c[c]c2c(C(F)(F)F)c[nH]c2c1 + [H], 114.5
- methylsulfonyl: CS(=O)(=O)c1ccc2c(C(F)(F)F)c[nH]c2c1, CS(=O)(=O)c1c[c]c2c(C(F)(F)F)c[nH]c2c1 + [H], 114.6
- nitro: O=[N+]([O-])c1ccc2c(C(F)(F)F)c[nH]c2c1, O=[N+]([O-])c1c[c]c2c(C(F)(F)F)c[nH]c2c1 + [H], 114.9